Electron affinities of radicals, calculated (gas phase, 298.15 K, from a machine-learned potential, ±0.7 kcal/mol)

radical: anion, electron affinity (kcal/mol)
[C]#CN(C(=O)c1nnccc1N(C)C)[Si](C)(C)C: [C-]#CN(C(=O)c1nnccc1N(C)C)[Si](C)(C)C, 72.6